## Bond lengths and angles, computed (isolated molecules, atoms numbered as in the SMILES, hydrogens last)

### O=C(C[C@@H]1CC[C@@H]2CCC[C@@H]21)[C@@H]1CNCOC1

bond     length (Å)
O1=C2    1.213
C2-C3    1.512
C3-C4    1.516
C4-C5    1.526
C5-C6    1.532
C6-C7    1.551
C7-C8    1.528
C8-C9    1.526
C9-C10   1.534
C10-C11  1.551
C2-C12   1.513
C12-C13  1.529
C13-N14  1.460
N14-C15  1.433
C15-O16  1.425
O16-C17  1.412
C11-C4   1.536
C17-C12  1.536
C11-C7   1.555
C3-H18   1.097
C3-H19   1.093
C4-H20   1.094
C5-H21   1.094
C5-H22   1.090
C6-H23   1.091
C6-H24   1.090
C7-H25   1.089
C8-H26   1.090
C8-H27   1.093
C9-H28   1.092
C9-H29   1.089
C10-H30  1.090
C10-H31  1.091
C11-H32  1.088
C12-H33  1.094
C13-H34  1.089
C13-H35  1.091
N14-H36  1.012
C15-H37  1.086
C15-H38  1.095
C17-H39  1.089
C17-H40  1.098

angle      value (degrees)
O1-C2-C3   122.2
O1-C2-C12  121.2
C3-C2-C12  116.6
C2-C3-C4   114.1
C3-C4-C5   114.3
C3-C4-C11  116.5
C5-C4-C11  103.1
C4-C5-C6   103.2
C5-C6-C7   106.3
C6-C7-C8   113.3
C6-C7-C11  105.4
C8-C7-C11  105.0
C7-C8-C9   103.2
C8-C9-C10  103.0

### O=C(C[C@@H]1CC[C@@H]2CCC[C@H]21)[C@H]1CNCOC1

bond     length (Å)
O1=C2    1.213
C2-C3    1.511
C3-C4    1.517
C4-C5    1.560
C5-C6    1.557
C6-C7    1.520
C7-C8    1.519
C8-C9    1.558
C9-C10   1.559
C10-C11  1.519
C2-C12   1.525
C12-C13  1.529
C13-N14  1.460
N14-C15  1.431
C15-O16  1.431
O16-C17  1.414
C11-C4   1.520
C17-C12  1.528
C11-C7   1.517
C3-H18   1.096
C3-H19   1.095
C4-H20   1.094
C5-H21   1.087
C5-H22   1.091
C6-H23   1.089
C6-H24   1.092
C7-H25   1.098
C8-H26   1.092
C8-H27   1.089
C9-H28   1.089
C9-H29   1.089
C10-H30  1.089
C10-H31  1.092
C11-H32  1.100
C12-H33  1.096
C13-H34  1.093
C13-H35  1.086
N14-H36  1.012
C15-H37  1.096
C15-H38  1.085
C17-H39  1.098
C17-H40  1.087

angle      value (degrees)
O1-C2-C3   121.6
O1-C2-C12  120.9
C3-C2-C12  117.5
C2-C3-C4   114.1
C3-C4-C5   114.0
C3-C4-C11  114.0
C5-C4-C11  102.3
C4-C5-C6   106.9
C5-C6-C7   102.9
C6-C7-C8   125.8
C6-C7-C11  102.4
C8-C7-C11  102.6
C7-C8-C9   102.9
C8-C9-C10  106.7

### O=C(C[C@@H]1CC[C@H]2CCC[C@@H]21)[C@@H]1CNCOC1

bond     length (Å)
O1=C2    1.213
C2-C3    1.512
C3-C4    1.521
C4-C5    1.565
C5-C6    1.548
C6-C7    1.516
C7-C8    1.518
C8-C9    1.557
C9-C10   1.558
C10-C11  1.522
C2-C12   1.527
C12-C13  1.529
C13-N14  1.460
N14-C15  1.431
C15-O16  1.432
O16-C17  1.414
C11-C4   1.535
C17-C12  1.528
C11-C7   1.521
C3-H18   1.096
C3-H19   1.093
C4-H20   1.089
C5-H21   1.092
C5-H22   1.089
C6-H23   1.089
C6-H24   1.093
C7-H25   1.099
C8-H26   1.089
C8-H27   1.092
C9-H28   1.089
C9-H29   1.089
C10-H30  1.088
C10-H31  1.092
C11-H32  1.097
C12-H33  1.096
C13-H34  1.093
C13-H35  1.086
N14-H36  1.012
C15-H37  1.096
C15-H38  1.086
C17-H39  1.097
C17-H40  1.087

angle      value (degrees)
O1-C2-C3   121.5
O1-C2-C12  120.5
C3-C2-C12  117.9
C2-C3-C4   113.8
C3-C4-C5   111.5
C3-C4-C11  113.2
C5-C4-C11  102.7
C4-C5-C6   107.3
C5-C6-C7   101.7
C6-C7-C8   125.8
C6-C7-C11  102.2
C8-C7-C11  102.5
C7-C8-C9   102.9
C8-C9-C10  106.8

### COCOC(=O)[C@@H](N)C#N

bond    length (Å)
C1-O2   1.423
O2-C3   1.371
C3-O4   1.445
O4-C5   1.339
C5=O6   1.197
C5-C7   1.527
C7-N8   1.443
C7-C9   1.481
C9#N10  1.157
C1-H11  1.089
C1-H12  1.093
C1-H13  1.084
C3-H14  1.090
C3-H15  1.084
C7-H16  1.090
N8-H17  1.009
N8-H18  1.012

angle      value (degrees)
C1-O2-C3   113.3
O2-C3-O4   111.3
C3-O4-C5   115.4
O4-C5-O6   126.3
O4-C5-C7   110.1
O6-C5-C7   123.6
C5-C7-N8   109.3
C5-C7-C9   106.9
N8-C7-C9   115.0
C7-C9-N10  178.6

### COC[P@@](C)[C@@H]1CN[C@H](Cl)C[C@@H]1[C@H](O)[C@@](N)(C(C)=O)c1nnco1

bond     length (Å)
C1-O2    1.411
O2-C3    1.413
C3-P4    1.845
P4-C5    1.834
P4-C6    1.877
C6-C7    1.521
C7-N8    1.463
N8-C9    1.441
C9-Cl10  1.789
C9-C11   1.517
C11-C12  1.534
C12-C13  1.532
C13-O14  1.418
C13-C15  1.550
C15-N16  1.448
C15-C17  1.560
C17-C18  1.502
C17=O19  1.207
C15-C20  1.498
C20:N21  1.289
N21:N22  1.402
N22:C23  1.284
C23:O24  1.356
C12-C6   1.544
O24:C20  1.358
C1-H25   1.086
C1-H26   1.094
C1-H27   1.094
C3-H28   1.096
C3-H29   1.098
C5-H30   1.088
C5-H31   1.090
C5-H32   1.088
C6-H33   1.089
C7-H34   1.102
C7-H35   1.087
N8-H36   1.012
C9-H37   1.097
C11-H38  1.091
C11-H39  1.089
C12-H40  1.097
C13-H41  1.093
O14-H42  0.968
N16-H43  1.011
N16-H44  1.014
C18-H45  1.087
C18-H46  1.085
C18-H47  1.090
C23-H48  1.074

angle        value (degrees)
C1-O2-C3     111.3
O2-C3-P4     112.3
C3-P4-C5     98.3
C3-P4-C6     98.8
C5-P4-C6     102.7
P4-C6-C7     112.5
P4-C6-C12    111.5
C7-C6-C12    107.9
C6-C7-N8     109.7
C7-N8-C9     110.0
N8-C9-Cl10   108.6
N8-C9-C11    110.8
Cl10-C9-C11  109.8
C9-C11-C12   110.6